Conformers, computed (gas phase, atoms numbered as in the SMILES, hydrogens last, from a machine-learned potential, ±0.1 kcal/mol):

C=C[C@H](S/C=C\OC(C)=O)C(=O)O:

| conformer | shape | energy above the lowest (kcal/mol) |
| --- | --- | --- |
| 1 | C1-C2-C3-S4 -111°; C2-C3-S4-C5 -61°; C3-S4-C5-C6 163°; C5-C6-O7-C8 -177°; C6-O7-C8-C9 -179° | 0.00 |
| 2 | C1-C2-C3-S4 -117°; C2-C3-S4-C5 175°; C3-S4-C5-C6 -178°; C5-C6-O7-C8 177°; C6-O7-C8-C9 179° | 0.46 |
| 3 | C1-C2-C3-S4 -116°; C2-C3-S4-C5 70°; C3-S4-C5-C6 163°; C5-C6-O7-C8 -178°; C6-O7-C8-C9 -179° | 1.01 |
| 4 | C1-C2-C3-S4 -106°; C2-C3-S4-C5 175°; C3-S4-C5-C6 157°; C5-C6-O7-C8 -172°; C6-O7-C8-C9 -179° | 1.18 |
| 5 | C1-C2-C3-S4 -115°; C2-C3-S4-C5 -71°; C3-S4-C5-C6 -91°; C5-C6-O7-C8 129°; C6-O7-C8-C9 180°; hydrogen bond O13-H···O10 2.26 Å | 1.39 |

CC(=O)NCNC(=O)[C@H](N)c1ccc(C)cc1:

| conformer | shape | energy above the lowest (kcal/mol) |
| --- | --- | --- |
| 1 | C1-C2-N4-C5 165°; C2-N4-C5-N6 -66°; N4-C5-N6-C7 -59°; C5-N6-C7-O8 -17°; N6-C7-C9-N10 24° | 0.00 |
| 2 | C1-C2-N4-C5 173°; C2-N4-C5-N6 -72°; N4-C5-N6-C7 -68°; C5-N6-C7-O8 -7°; N6-C7-C9-N10 144° | 2.13 |
| 3 | C1-C2-N4-C5 170°; C2-N4-C5-N6 -70°; N4-C5-N6-C7 -68°; C5-N6-C7-O8 -7°; N6-C7-C9-N10 148° | 2.13 |
| 4 | C1-C2-N4-C5 172°; C2-N4-C5-N6 -70°; N4-C5-N6-C7 -72°; C5-N6-C7-O8 -5°; N6-C7-C9-N10 -151° | 2.97 |
| 5 | C1-C2-N4-C5 171°; C2-N4-C5-N6 -74°; N4-C5-N6-C7 -63°; C5-N6-C7-O8 -5°; N6-C7-C9-N10 -10° | 2.99 |

OC/C=C/[C@H]1C[C@@H]1Cl:

| conformer | shape | energy above the lowest (kcal/mol) |
| --- | --- | --- |
| 1 | H9-O1-C2-C3 56°; O1-C2-C3-C4 -120°; C3-C4-C5-C6 13° | 0.00 |
| 2 | H9-O1-C2-C3 -65°; O1-C2-C3-C4 -5°; C3-C4-C5-C6 19° | 0.47 |
| 3 | H9-O1-C2-C3 58°; O1-C2-C3-C4 -121°; C3-C4-C5-C6 -93° | 0.66 |
| 4 | H9-O1-C2-C3 -171°; O1-C2-C3-C4 -127°; C3-C4-C5-C6 15° | 1.13 |
| 5 | H9-O1-C2-C3 178°; O1-C2-C3-C4 -1°; C3-C4-C5-C6 -97° | 1.33 |

OC/C=C\[C@H]1C[C@H]1Cl:

| conformer | shape | energy above the lowest (kcal/mol) |
| --- | --- | --- |
| 1 | H9-O1-C2-C3 -63°; O1-C2-C3-C4 117°; C3-C4-C5-C6 -143° | 0.00 |
| 2 | H9-O1-C2-C3 46°; O1-C2-C3-C4 57°; C3-C4-C5-C6 146° | 0.62 |
| 3 | H9-O1-C2-C3 54°; O1-C2-C3-C4 -125°; C3-C4-C5-C6 -151° | 1.70 |
| 4 | H9-O1-C2-C3 -55°; O1-C2-C3-C4 124°; C3-C4-C5-C6 75° | 1.79 |
| 5 | H9-O1-C2-C3 -172°; O1-C2-C3-C4 -128°; C3-C4-C5-C6 -147° | 2.37 |

CP(C)n1nnnc1C(=O)Cc1ccccc1:

| conformer | shape | energy above the lowest (kcal/mol) |
| --- | --- | --- |
| 1 | C1-P2-N4-N5 4°; N7-C8-C9-O10 162°; C8-C9-C11-C12 -78°; C9-C11-C12-C13 -80° | 0.00 |
| 2 | C1-P2-N4-N5 -5°; N7-C8-C9-O10 -160°; C8-C9-C11-C12 77°; C9-C11-C12-C13 -100° | 0.02 |
| 3 | C1-P2-N4-N5 7°; N7-C8-C9-O10 -179°; C8-C9-C11-C12 -86°; C9-C11-C12-C13 -79° | 0.37 |
| 4 | C1-P2-N4-N5 -102°; N7-C8-C9-O10 170°; C8-C9-C11-C12 -175°; C9-C11-C12-C13 -71° | 1.73 |
| 5 | C1-P2-N4-N5 -138°; N7-C8-C9-O10 -147°; C8-C9-C11-C12 75°; C9-C11-C12-C13 -94° | 1.75 |

CO[C@H](C#N)CC(C)(C)C:

| conformer | shape | energy above the lowest (kcal/mol) |
| --- | --- | --- |
| 1 | C1-O2-C3-C4 -67°; O2-C3-C6-C7 -76°; C3-C6-C7-C8 -60° | 0.00 |
| 2 | C1-O2-C3-C4 -64°; O2-C3-C6-C7 -166°; C3-C6-C7-C8 -66° | 0.25 |
| 3 | C1-O2-C3-C4 59°; O2-C3-C6-C7 -62°; C3-C6-C7-C8 -167° | 0.93 |
| 4 | C1-O2-C3-C4 -64°; O2-C3-C6-C7 52°; C3-C6-C7-C8 168° | 1.22 |
| 5 | C1-O2-C3-C4 -153°; O2-C3-C6-C7 -158°; C3-C6-C7-C8 -57° | 2.72 |